Enthalpies of isomers, computed (gas phase, 298.15 K, machine-learned potential, ±0.3 kcal/mol)

**C8H5ClN2**

| isomer | enthalpy above the lowest of these (kcal/mol) |
| --- | --- |
| Clc1ccc2ccnnc2c1 | 25.9 |
| Clc1cc2ncccc2cn1 | 4.3 |
| Clc1ncnc2ccccc12 | 0.0 |

**C15H21N**

| isomer | enthalpy above the lowest of these (kcal/mol) |
| --- | --- |
| C=C[C@H](CN)C[C@H](C=C)c1ccc(C)cc1 | 0.6 |
| C=C[C@H](CN)C[C@@H](C=C)c1ccc(C)cc1 | 0.0 |

**C18H26ClNO**

| isomer | enthalpy above the lowest of these (kcal/mol) |
| --- | --- |
| Clc1ccccc1CCC[C@H]1C[C@@H]2CNC[C@@H]2CCCO1 | 3.8 |
| Clc1ccccc1CCC[C@H]1C[C@H]2CNC[C@H]2CCCO1 | 3.2 |
| Clc1ccccc1CCC[C@H]1C[C@@H]2CNC[C@H]2CCCO1 | 2.7 |
| Clc1ccccc1CCC[C@H]1C[C@H]2CNC[C@@H]2CCCO1 | 0.0 |